Tautomeric equilibria (computed, gas phase, 298.15 K, ±2 kJ/mol)

tautomer A                    tautomer B                    ΔH (A to B) (kJ/mol)  ΔG (A to B) (kJ/mol)
CC(=O)C1(NO)OCCc2nc(CO)nnc21  C=C(O)C1(NO)OCCc2nc(CO)nnc21  33.5                  37.2
CC(=O)Nc1ccnc(N)n1            C=C(O)Nc1cc[nH]c(=N)n1        143.0                 147.2
CC(=O)Nc1ccnc(N)n1            CC(=O)N=c1cc[nH]c(N)n1        98.9                  97.9
CC(=O)Nc1ccnc(N)n1            CC(O)=Nc1ccnc(N)n1            29.5                  32.9
CC(=O)Nc1ccnc(N)n1            CC(O)=Nc1cc[nH]c(=N)n1        107.4                 110.3
CP(C)C=COCC(N)=O              CP(C)C=COCC(=N)O              51.2                  53.0
CP(C)C=COCC(N)=O              CP(C)C=COC=C(N)O              103.1                 103.8